## Conformers, calculated (gas phase, atoms numbered as in the SMILES, hydrogens last, from a machine-learned potential, ±0.1 kcal/mol)

### C=CC/C=C/CCc1ccccc1

conformer  shape                                                                                         ΔE (kcal/mol)
1          C1-C2-C3-C4 -10°; C2-C3-C4-C5 113°; C4-C5-C6-C7 115°; C5-C6-C7-C8 -61°; C6-C7-C8-C9 -66°      0.00
2          C1-C2-C3-C4 -10°; C2-C3-C4-C5 116°; C4-C5-C6-C7 116°; C5-C6-C7-C8 -61°; C6-C7-C8-C9 107°      0.00
3          C1-C2-C3-C4 122°; C2-C3-C4-C5 117°; C4-C5-C6-C7 111°; C5-C6-C7-C8 -63°; C6-C7-C8-C9 97°       0.70
4          C1-C2-C3-C4 120°; C2-C3-C4-C5 114°; C4-C5-C6-C7 112°; C5-C6-C7-C8 -59°; C6-C7-C8-C9 104°      0.71
5          C1-C2-C3-C4 -117°; C2-C3-C4-C5 -117°; C4-C5-C6-C7 -116°; C5-C6-C7-C8 -179°; C6-C7-C8-C9 -89°  1.11

### C=CC/C=C\CCc1ccccc1

conformer  shape                                                                                       ΔE (kcal/mol)
1          C1-C2-C3-C4 -115°; C2-C3-C4-C5 -115°; C4-C5-C6-C7 108°; C5-C6-C7-C8 -67°; C6-C7-C8-C9 102°  0.00
2          C1-C2-C3-C4 17°; C2-C3-C4-C5 -111°; C4-C5-C6-C7 124°; C5-C6-C7-C8 -64°; C6-C7-C8-C9 106°    0.79
3          C1-C2-C3-C4 -11°; C2-C3-C4-C5 105°; C4-C5-C6-C7 101°; C5-C6-C7-C8 -69°; C6-C7-C8-C9 92°     0.80
4          C1-C2-C3-C4 -11°; C2-C3-C4-C5 95°; C4-C5-C6-C7 102°; C5-C6-C7-C8 -70°; C6-C7-C8-C9 92°      0.85
5          C1-C2-C3-C4 -124°; C2-C3-C4-C5 106°; C4-C5-C6-C7 99°; C5-C6-C7-C8 -70°; C6-C7-C8-C9 -84°    1.28

### CC(=O)Nc1cocc1NC(C)=O

conformer  shape                                                                                                         ΔE (kcal/mol)
1          C1-C2-N4-C5 175°; C2-N4-C5-C6 -7°; C8-C9-N10-C11 -147°; C9-N10-C11-C12 178°; hydrogen bond N4-H···O13 1.88 Å  0.00
2          C1-C2-N4-C5 -175°; C2-N4-C5-C6 -1°; C8-C9-N10-C11 -96°; C9-N10-C11-C12 -2°                                    3.04
3          C1-C2-N4-C5 -177°; C2-N4-C5-C6 10°; C8-C9-N10-C11 10°; C9-N10-C11-C12 -176°                                   4.19
4          C1-C2-N4-C5 179°; C2-N4-C5-C6 134°; C8-C9-N10-C11 50°; C9-N10-C11-C12 1°; hydrogen bond N10-H···O3 2.06 Å     4.67

### Cc1cccc2ccc(O)cc12

conformer  shape                ΔE (kcal/mol)
1          C8-C9-O10-H21 -180°  0.00
2          C8-C9-O10-H21 1°     0.51

### C=C[C@@H](C=O)/C=C/F

conformer  shape                                                  ΔE (kcal/mol)
1          C1-C2-C3-C4 -141°; C2-C3-C4-O5 0°; C2-C3-C6-C7 124°    0.00
2          C1-C2-C3-C4 105°; C2-C3-C4-O5 113°; C2-C3-C6-C7 112°   0.27
3          C1-C2-C3-C4 -132°; C2-C3-C4-O5 126°; C2-C3-C6-C7 111°  0.48
4          C1-C2-C3-C4 106°; C2-C3-C4-O5 115°; C2-C3-C6-C7 -111°  0.93
5          C1-C2-C3-C4 126°; C2-C3-C4-O5 12°; C2-C3-C6-C7 -98°    1.01

### CP(C)C1=C[C@@H]2CC[C@H]1C2

conformer  shape              ΔE (kcal/mol)
1          C1-P2-C4-C5 -120°  0.00
2          C1-P2-C4-C5 131°   0.51
3          C1-P2-C4-C5 115°   0.71
4          C1-P2-C4-C5 52°    3.22